Electron affinities of radicals, calculated (gas phase, 298.15 K, from a machine-learned potential, ±2 kJ/mol)

radical: anion, electron affinity (kJ/mol)
COC1=C[N]c2cc(C(N)=O)ccc21: COc1c[n-]c2cc(C(N)=O)ccc12, 234.3
COc1c[nH]c2cc(C([NH])=O)ccc12: COc1c[nH]c2cc(C([NH-])=O)ccc12, 282.5
COC1=C[N]c2cc(Cc3ccccc3)ccc21: COc1c[n-]c2cc(Cc3ccccc3)ccc12, 207.3
COC1=C[N]c2cc(N(C)C)ccc21: COc1c[n-]c2cc(N(C)C)ccc12, 185.4